# Computed conformers (gas phase, atoms numbered as in the SMILES, hydrogens last, ±0.1 kcal/mol)

## NC(=O)[C@H]1CC[C@@H]1B(O)O

conformer,shape,ΔE (kcal/mol)
1,H11-N1-C2-O3 -180°; N1-C2-C4-C5 23°; C6-C7-B8-O9 -154°; C7-B8-O9-H19 0°; C7-B8-O10-H20 180°; hydrogen bond O9-H···O3 1.89 Å,0.00
2,H11-N1-C2-O3 -179°; N1-C2-C4-C5 24°; C6-C7-B8-O9 -153°; C7-B8-O9-H19 -1°; C7-B8-O10-H20 0°; hydrogen bond O9-H···O3 1.91 Å,2.72
3,H11-N1-C2-O3 -6°; N1-C2-C4-C5 -167°; C6-C7-B8-O9 22°; C7-B8-O9-H19 0°; C7-B8-O10-H20 179°; hydrogen bond N1-H···O10 2.12 Å,3.14

## NC(=O)[C@H]1CC[C@H]1C(F)(F)F

conformer,shape,ΔE (kcal/mol)
1,H12-N1-C2-O3 -13°; N1-C2-C4-C5 172°; C6-C7-C8-F9 50°,0.00
2,H12-N1-C2-O3 -161°; N1-C2-C4-C5 -168°; C6-C7-C8-F9 59°,1.19
3,H12-N1-C2-O3 164°; N1-C2-C4-C5 -22°; C6-C7-C8-F9 167°,1.94
4,H12-N1-C2-O3 167°; N1-C2-C4-C5 -9°; C6-C7-C8-F9 53°,3.58

## NC(=O)[C@H]1CC[C@H]1C=O

conformer,shape,ΔE (kcal/mol)
1,H10-N1-C2-O3 -13°; N1-C2-C4-C5 175°; C6-C7-C8-O9 149°; hydrogen bond N1-H···O9 2.26 Å,0.00
2,H10-N1-C2-O3 -9°; N1-C2-C4-C5 -156°; C6-C7-C8-O9 -146°,0.62
3,H10-N1-C2-O3 8°; N1-C2-C4-C5 94°; C6-C7-C8-O9 -32°,0.67
4,H10-N1-C2-O3 -11°; N1-C2-C4-C5 175°; C6-C7-C8-O9 -138°,0.80
5,H10-N1-C2-O3 156°; N1-C2-C4-C5 -36°; C6-C7-C8-O9 77°; hydrogen bond N1-H···O9 2.03 Å,1.34